Bonds broken and formed, calculated (gas phase, 298.15 K, bond dissociation enthalpies in kcal/mol, from a machine-learned potential, ±0.5 kcal/mol):

CNC(=O)C(N)C(=O)OC + hydrogen peroxide (OO) → methyl hydroperoxide (COO) + CNC(=O)C(N)C(=O)O; broken O-C in CNC(=O)C(N)C(=O)OC 101.2, O-O in hydrogen peroxide (OO) 50.1; formed O-O in methyl hydroperoxide (COO) 44.1, C-O in CNC(=O)C(N)C(=O)O 114.7; ΔH 151.3 - 158.8 = -7.5 kcal/mol

C=CCC(C)CC(=O)OC + ammonia (N) → COC(=O)CN + C=CCCC; broken C-C in C=CCC(C)CC(=O)OC 85.6, N-H in ammonia (N) 107.2; formed C-N in COC(=O)CN 82.4, C-H in C=CCCC 99.0; ΔH 192.8 - 181.4 = 11.4 kcal/mol